Calculated geometry (gas phase, Å, at the energy minimum)

42
C15H18N8S
C -2.2069 -1.7913 -3.3673
N 1.4911 1.8668 2.6828
H 1.5005 0.7622 -2.8921
H 0.2669 -0.2608 -3.2545
C -2.1208 -2.8183 -4.2941
H 1.7928 -0.2377 1.1944
H -2.7243 -2.7743 -5.1899
H -1.1819 -4.6858 -4.8106
C -1.2562 -3.8895 -4.0850
N 3.1272 4.0706 6.3175
H -0.0550 3.0014 0.8095
S 3.8592 3.1646 4.1581
C 0.4248 1.2243 1.9351
H 0.1671 -4.7503 -2.7325
C -0.8165 1.2912 -0.2589
N -3.1632 1.5111 0.8936
N -1.5958 -0.7660 -1.2763
C -0.4993 -3.9205 -2.9225
C 0.8100 -0.2254 1.6665
H -2.2071 -0.0564 -1.6500
H -2.8714 -0.9555 -3.5480
C -2.1370 1.3988 0.3714
H -1.1864 -0.9725 1.2839
H 1.1171 -1.1292 -1.3956
C -0.2215 -0.9139 0.7779
H -0.5178 1.2514 2.4996
H 0.1953 2.3358 4.2558
C 2.2321 3.0098 4.6118
H 0.0902 -1.9402 0.5882
C 0.2403 1.9696 0.6187
C 1.1936 2.3600 3.8145
C -0.5951 -2.9038 -1.9758
C -0.4576 -0.1847 -0.5487
N 0.7891 -0.1742 -1.3001
H -0.8602 1.7994 -1.2235
H -0.0313 -2.9916 -1.0604
H 0.8905 -0.7604 2.6135
C -1.4461 -1.8134 -2.1891
H 1.1849 1.9756 0.0777
N 1.9971 3.5411 5.7869
N 4.1803 3.9587 5.5995
N 0.6015 0.4233 -2.5819

Structure: N#C[C@H]1C[C@H](/N=C/c2nnns2)CC[C@@]1(NN)Nc1ccccc1